Deprotonation enthalpies (computed, isolated molecules, 298.15 K, machine-learned potential, ±2 kJ/mol)

CC(=O)OCC(=O)NCCO

ion formed: atom, deprotonation enthalpy (kJ/mol)
- CC(=O)OCC(=O)[N-]CCO: N, 1445.7
- [CH2-]C(=O)OCC(=O)NCCO: C, 1478.1
- CC(=O)O[CH-]C(=O)NCCO: C, 1511.0
- CC(=O)OCC(=O)NCC[O-]: O, 1518.8

CC(=O)OCC(=O)NCF

- CC(=O)OCC(=O)[N-]CF: N, 1449.1
- [CH2-]C(=O)OCC(=O)NCF: C, 1479.6
- CC(=O)O[CH-]C(=O)NCF: C, 1509.7

CC(=O)OCC(=O)NCN

- CC(=O)OCC(=O)[N-]CN: N, 1466.8
- [CH2-]C(=O)OCC(=O)NCN: C, 1488.9
- CC(=O)O[CH-]C(=O)NCN: C, 1536.7
- CC(=O)OCC(=O)NC[NH-]: N, 1588.9